## Car cut from graphene, hydrogen on its rim, C70H26, heated, 1.5 ps at each temperature, computed

| temperature (K) | bonds left from before heating | pieces | outcome |
| --- | --- | --- | --- |
| 1000 | 100% | 1 | holds its shape |
| 1800 | 100% | 1 | holds its shape |
| 2500 | 100% | 1 | holds its shape |
| 3200 | 100% | 1 | holds its shape |
| 4000 | 100% | 1 | holds its shape |

* * *

## Dumbbell cut from graphene, hydrogen on its rim, C102H32, heated, 1.5 ps at each temperature

| temperature (K) | bonds left from before heating | pieces | outcome |
| --- | --- | --- | --- |
| 1000 | 100% | 1 | holds its shape |
| 1800 | 100% | 1 | holds its shape |
| 2500 | 100% | 1 | holds its shape |
| 3200 | 100% | 1 | holds its shape |
| 4000 | 100% | 1 | holds its shape |

* * *

## Dumbbell cut from graphene, hydrogen on its rim, C78H26, heated, 1.5 ps at each temperature

{"temperature (K)": "1000", "bonds left from before heating": "100%", "pieces": "1", "outcome": "holds its shape"}
{"temperature (K)": "1800", "bonds left from before heating": "100%", "pieces": "1", "outcome": "holds its shape"}
{"temperature (K)": "2500", "bonds left from before heating": "100%", "pieces": "1", "outcome": "holds its shape"}
{"temperature (K)": "3200", "bonds left from before heating": "100%", "pieces": "1", "outcome": "holds its shape"}
{"temperature (K)": "4000", "bonds left from before heating": "100%", "pieces": "1", "outcome": "bends but holds"}

* * *

## Dumbbell cut from graphene, hydrogen on its rim, C96H32, heated, 1.5 ps at each temperature

| temperature (K) | bonds left from before heating | pieces | outcome |
| --- | --- | --- | --- |
| 1000 | 100% | 1 | holds its shape |
| 1800 | 100% | 1 | holds its shape |
| 2500 | 100% | 1 | holds its shape |
| 3200 | 100% | 1 | holds its shape |
| 4000 | 100% | 1 | holds its shape |

* * *

## Octopus cut from graphene, hydrogen on its rim, C64H28, heated, 1.5 ps at each temperature

{"temperature (K)": "1000", "bonds left from before heating": "100%", "pieces": "1", "outcome": "holds its shape"}
{"temperature (K)": "1800", "bonds left from before heating": "100%", "pieces": "1", "outcome": "holds its shape"}
{"temperature (K)": "2500", "bonds left from before heating": "100%", "pieces": "1", "outcome": "bends but holds"}
{"temperature (K)": "3200", "bonds left from before heating": "100%", "pieces": "1", "outcome": "bends but holds"}
{"temperature (K)": "4000", "bonds left from before heating": "100%", "pieces": "1", "outcome": "bends but holds"}

* * *

## Six-legged bug cut from graphene, hydrogen on its rim, C58H22, heated, 1.5 ps at each temperature

| temperature (K) | bonds left from before heating | pieces | outcome |
| --- | --- | --- | --- |
| 1000 | 100% | 1 | holds its shape |
| 1800 | 100% | 1 | holds its shape |
| 2500 | 100% | 1 | holds its shape |
| 3200 | 100% | 1 | holds its shape |
| 4000 | 100% | 1 | holds its shape |